Geometry and vibrations, computed (gas phase, Å, at the energy minimum)

COCC[C@](N)(O)CO, C5H13NO3:

22
COCC[C@](N)(O)CO C5H13NO3
C 0.93 -2.32 1.68
O 0.38 -1.09 1.27
C -0.57 -1.26 0.22
C -1.24 0.05 -0.11
C -0.40 1.09 -0.86
N -1.28 2.18 -1.20
O 0.16 0.50 -2.03
C 0.74 1.69 -0.03
O 1.86 0.83 0.02
H 0.15 -2.98 2.07
H 1.66 -2.11 2.46
H 1.43 -2.82 0.85
H -0.07 -1.68 -0.66
H -1.33 -1.98 0.56
H -1.64 0.50 0.80
H -2.09 -0.19 -0.76
H -2.07 1.83 -1.73
H -0.79 2.83 -1.79
H 1.08 0.29 -1.80
H 1.08 2.60 -0.53
H 0.38 1.95 0.96
H 1.60 0.09 0.60

Vibrational wavenumbers, cm⁻¹: 57, 94, 127, 198, 236, 254, 265, 298, 319, 340, 367, 430, 473, 514, 539, 617, 737, 772, 842, 874, 918, 992, 1006, 1038, 1088, 1110, 1150, 1161, 1165, 1192, 1205, 1243, 1273, 1312, 1326, 1373, 1412, 1424, 1449, 1466, 1476, 1488, 1500, 1502, 1513, 1531, 1672, 3005, 3010, 3038, 3048, 3052, 3072, 3100, 3106, 3146, 3504, 3588, 3646, 3733
Zero-point energy: 122.1 kcal/mol
Entropy at 298.15 K (vibrations below 60 cm^-1 counted as 60): 411.2 J/(mol K)
Rotational constants (GHz): 2.612, 1.088, 0.928

COCC[C@](N)(O)SC, C5H13NO2S:

22
COCC[C@](N)(O)SC C5H13NO2S
C -0.67 3.00 0.80
O -0.97 1.73 0.25
C -0.19 1.46 -0.90
C -0.45 0.03 -1.35
C -0.13 -1.06 -0.31
N -0.35 -2.40 -0.79
O -0.96 -0.94 0.81
S 1.65 -0.89 0.12
C 1.74 -2.15 1.40
H 0.38 3.04 1.12
H -0.85 3.79 0.07
H -1.31 3.14 1.66
H 0.87 1.60 -0.66
H -0.46 2.16 -1.70
H -1.51 -0.08 -1.60
H 0.14 -0.16 -2.25
H 0.17 -2.56 -1.65
H -1.34 -2.53 -0.97
H -1.06 0.01 0.98
H 1.47 -3.12 0.99
H 2.77 -2.17 1.75
H 1.07 -1.90 2.22

Vibrational wavenumbers, cm⁻¹: 46, 65, 93, 111, 168, 186, 225, 256, 270, 289, 334, 366, 401, 436, 503, 580, 619, 644, 745, 806, 853, 913, 965, 985, 987, 1047, 1094, 1115, 1164, 1174, 1192, 1210, 1257, 1283, 1330, 1355, 1372, 1428, 1455, 1464, 1467, 1485, 1498, 1501, 1512, 1526, 1628, 3001, 3010, 3039, 3051, 3061, 3072, 3098, 3148, 3156, 3166, 3497, 3605, 3688
Zero-point energy: 118.6 kcal/mol
Entropy at 298.15 K (vibrations below 60 cm^-1 counted as 60): 441.6 J/(mol K)
Rotational constants (GHz): 2.115, 0.877, 0.787

COCC[C@](N)(O)c1ccc(C#N)cc1, C11H14N2O2:

29
COCC[C@](N)(O)c1ccc(C#N)cc1 C11H14N2O2
C -2.28 -2.32 1.24
O -1.35 -1.38 1.73
C -0.04 -1.65 1.26
C 0.90 -0.57 1.75
C 0.54 0.85 1.29
N 1.60 1.74 1.70
O -0.68 1.26 1.89
C 0.44 0.90 -0.23
C 1.60 0.75 -1.00
C 1.53 0.73 -2.39
C 0.29 0.86 -3.02
C 0.21 0.83 -4.45
N 0.14 0.80 -5.61
C -0.86 1.03 -2.26
C -0.78 1.04 -0.87
H -2.33 -2.29 0.15
H -2.02 -3.33 1.56
H -3.25 -2.06 1.66
H 0.29 -2.63 1.63
H -0.05 -1.68 0.17
H 1.91 -0.80 1.40
H 0.92 -0.57 2.84
H 1.64 1.74 2.71
H 1.38 2.68 1.41
H -1.25 0.48 1.95
H 2.56 0.66 -0.51
H 2.43 0.61 -2.98
H -1.82 1.14 -2.75
H -1.67 1.18 -0.28

Vibrational wavenumbers, cm⁻¹: 27, 45, 67, 90, 127, 147, 167, 221, 233, 254, 272, 301, 318, 339, 361, 410, 437, 477, 498, 517, 555, 563, 587, 614, 649, 654, 753, 793, 844, 861, 863, 900, 919, 965, 984, 998, 1040, 1056, 1080, 1115, 1131, 1140, 1166, 1185, 1197, 1209, 1220, 1232, 1257, 1294, 1318, 1332, 1355, 1382, 1430, 1431, 1443, 1470, 1484, 1501, 1513, 1530, 1542, 1610, 1657, 1668, 2280, 2997, 3008, 3034, 3053, 3070, 3109, 3148, 3198, 3202, 3212, 3220, 3492, 3575, 3704
Zero-point energy: 150.2 kcal/mol
Entropy at 298.15 K (vibrations below 60 cm^-1 counted as 60): 503.5 J/(mol K)
Rotational constants (GHz): 0.965, 0.366, 0.308

COCC[C@](N)(O)c1ccc(OC)cc1, C11H17NO3:

32
COCC[C@](N)(O)c1ccc(OC)cc1 C11H17NO3
C 0.71 2.99 -1.94
O 0.55 1.66 -2.37
C 1.52 0.80 -1.80
C 1.21 -0.64 -2.17
C -0.15 -1.14 -1.68
N -0.24 -2.55 -1.97
O -1.19 -0.46 -2.37
C -0.28 -0.95 -0.17
C 0.54 -1.69 0.69
C 0.48 -1.51 2.06
C -0.40 -0.56 2.60
O -0.38 -0.45 3.96
C -1.29 0.47 4.53
C -1.22 0.18 1.76
C -1.15 -0.02 0.38
H 1.70 3.37 -2.21
H -0.05 3.59 -2.43
H 0.58 3.06 -0.85
H 2.52 1.08 -2.16
H 1.51 0.91 -0.71
H 1.99 -1.27 -1.75
H 1.24 -0.75 -3.26
H -0.24 -2.67 -2.98
H -1.12 -2.90 -1.63
H -0.90 0.46 -2.48
H 1.21 -2.44 0.28
H 1.10 -2.08 2.73
H -1.14 0.41 5.60
H -1.09 1.49 4.19
H -2.32 0.20 4.29
H -1.91 0.90 2.15
H -1.80 0.54 -0.28

Vibrational wavenumbers, cm⁻¹: 27, 41, 70, 91, 107, 163, 170, 184, 237, 245, 266, 284, 292, 322, 330, 352, 400, 426, 460, 478, 504, 537, 564, 586, 618, 644, 675, 748, 813, 828, 845, 852, 900, 915, 961, 962, 985, 1030, 1055, 1079, 1082, 1114, 1134, 1137, 1166, 1183, 1186, 1193, 1208, 1213, 1231, 1257, 1283, 1295, 1330, 1343, 1359, 1380, 1430, 1437, 1445, 1470, 1479, 1483, 1500, 1506, 1512, 1518, 1528, 1551, 1628, 1660, 1666, 2996, 3005, 3020, 3033, 3051, 3065, 3088, 3108, 3144, 3156, 3189, 3203, 3206, 3219, 3489, 3574, 3708
Zero-point energy: 171.8 kcal/mol
Entropy at 298.15 K (vibrations below 60 cm^-1 counted as 60): 514.3 J/(mol K)
Rotational constants (GHz): 0.924, 0.361, 0.303

COCC[C@](N)(O)c1ccccc1, C10H15NO2:

28
COCC[C@](N)(O)c1ccccc1 C10H15NO2
C 3.19 2.79 0.68
O 1.97 2.16 0.36
C 1.56 1.25 1.37
C 0.23 0.63 1.00
C 0.21 -0.05 -0.38
N 1.35 -0.95 -0.48
O 0.21 0.94 -1.40
C -1.06 -0.86 -0.53
C -2.13 -0.39 -1.29
C -3.31 -1.12 -1.38
C -3.43 -2.33 -0.71
C -2.37 -2.81 0.05
C -1.19 -2.08 0.14
H 3.43 3.46 -0.14
H 3.99 2.06 0.81
H 3.09 3.37 1.60
H 2.32 0.48 1.50
H 1.47 1.78 2.33
H -0.55 1.39 1.00
H -0.01 -0.11 1.75
H 1.28 -1.47 -1.35
H 2.20 -0.41 -0.54
H 0.87 1.59 -1.15
H -2.03 0.55 -1.81
H -4.13 -0.75 -1.97
H -4.34 -2.90 -0.78
H -2.45 -3.75 0.57
H -0.36 -2.45 0.72

Vibrational wavenumbers, cm⁻¹: 38, 45, 78, 97, 137, 214, 222, 261, 269, 308, 334, 359, 384, 413, 450, 493, 515, 549, 566, 627, 650, 713, 741, 776, 844, 867, 894, 914, 947, 967, 998, 1008, 1018, 1022, 1051, 1063, 1094, 1133, 1160, 1167, 1172, 1190, 1197, 1224, 1250, 1256, 1278, 1297, 1330, 1349, 1374, 1419, 1467, 1471, 1482, 1487, 1500, 1514, 1532, 1538, 1632, 1653, 1666, 2997, 3005, 3034, 3063, 3064, 3114, 3146, 3178, 3186, 3197, 3205, 3225, 3491, 3574, 3758
Zero-point energy: 151.4 kcal/mol
Entropy at 298.15 K (vibrations below 60 cm^-1 counted as 60): 467.0 J/(mol K)
Rotational constants (GHz): 2.228, 0.396, 0.374

COc1ccc([C@](N)(O)CC(N)=O)cc1, C10H14N2O3:

29
COc1ccc([C@](N)(O)CC(N)=O)cc1 C10H14N2O3
C -4.59 -2.03 -0.22
O -3.38 -2.26 -0.92
C -2.28 -1.60 -0.47
C -2.26 -0.73 0.61
C -1.07 -0.11 0.98
C 0.10 -0.34 0.28
C 1.39 0.38 0.64
N 2.51 -0.53 0.49
O 1.24 0.87 1.97
C 1.59 1.56 -0.32
C 2.86 2.33 -0.04
N 3.39 3.00 -1.09
O 3.38 2.36 1.07
C 0.07 -1.21 -0.81
C -1.10 -1.84 -1.19
H -4.88 -0.97 -0.27
H -5.34 -2.63 -0.71
H -4.51 -2.33 0.83
H -3.16 -0.53 1.18
H -1.06 0.56 1.82
H 3.35 -0.07 0.83
H 2.35 -1.34 1.07
H 2.00 1.44 2.11
H 0.75 2.25 -0.19
H 1.58 1.20 -1.34
H 2.99 2.93 -2.00
H 4.22 3.54 -0.94
H 0.98 -1.41 -1.36
H -1.13 -2.52 -2.02

Vibrational wavenumbers, cm⁻¹: 31, 47, 56, 89, 98, 168, 188, 226, 229, 253, 278, 318, 341, 360, 382, 395, 427, 466, 498, 515, 526, 554, 583, 625, 643, 650, 669, 741, 781, 825, 831, 847, 874, 900, 935, 958, 970, 990, 1032, 1078, 1084, 1110, 1132, 1150, 1183, 1193, 1213, 1243, 1258, 1268, 1286, 1292, 1331, 1343, 1421, 1445, 1456, 1475, 1482, 1506, 1518, 1555, 1629, 1630, 1661, 1667, 1739, 3021, 3058, 3088, 3113, 3157, 3192, 3207, 3211, 3225, 3494, 3579, 3608, 3699, 3752
Zero-point energy: 150.2 kcal/mol
Entropy at 298.15 K (vibrations below 60 cm^-1 counted as 60): 505.8 J/(mol K)
Rotational constants (GHz): 1.693, 0.259, 0.252